Computed conformers (gas phase, atoms numbered as in the SMILES, hydrogens last, ±0.1 kcal/mol):

C=C[C@H](S/C=C\C(C)(C)C)C(=C)C

| conformer | shape | ΔE (kcal/mol) |
| --- | --- | --- |
| 1 | C1-C2-C3-S4 -117°; C2-C3-S4-C5 -73°; C3-S4-C5-C6 165°; C5-C6-C7-C8 176°; C2-C3-C11-C12 2° | 0.00 |
| 2 | C1-C2-C3-S4 141°; C2-C3-S4-C5 173°; C3-S4-C5-C6 170°; C5-C6-C7-C8 177°; C2-C3-C11-C12 -111° | 0.04 |
| 3 | C1-C2-C3-S4 3°; C2-C3-S4-C5 74°; C3-S4-C5-C6 -180°; C5-C6-C7-C8 62°; C2-C3-C11-C12 28° | 0.51 |
| 4 | C1-C2-C3-S4 0°; C2-C3-S4-C5 -70°; C3-S4-C5-C6 -178°; C5-C6-C7-C8 -118°; C2-C3-C11-C12 20° | 0.57 |

CC(=O)Oc1ccsc1

| conformer | shape | ΔE (kcal/mol) |
| --- | --- | --- |
| 1 | C1-C2-O4-C5 -178°; C2-O4-C5-C6 -178° | 0.00 |
| 2 | C1-C2-O4-C5 -179°; C2-O4-C5-C6 50° | 0.74 |
| 3 | C1-C2-O4-C5 0°; C2-O4-C5-C6 88° | 4.68 |

O[C@H](CCF)Cc1ccccc1

| conformer | shape | ΔE (kcal/mol) |
| --- | --- | --- |
| 1 | H13-O1-C2-C3 -180°; O1-C2-C3-C4 64°; C2-C3-C4-F5 66°; O1-C2-C6-C7 -61°; C2-C6-C7-C8 -80° | 0.00 |
| 2 | H13-O1-C2-C3 -46°; O1-C2-C3-C4 73°; C2-C3-C4-F5 -60°; O1-C2-C6-C7 -171°; C2-C6-C7-C8 -107° | 0.69 |
| 3 | H13-O1-C2-C3 177°; O1-C2-C3-C4 58°; C2-C3-C4-F5 175°; O1-C2-C6-C7 -60°; C2-C6-C7-C8 95° | 0.70 |
| 4 | H13-O1-C2-C3 176°; O1-C2-C3-C4 -60°; C2-C3-C4-F5 -76°; O1-C2-C6-C7 -61°; C2-C6-C7-C8 -78° | 1.01 |
| 5 | H13-O1-C2-C3 72°; O1-C2-C3-C4 164°; C2-C3-C4-F5 72°; O1-C2-C6-C7 60°; C2-C6-C7-C8 -85° | 1.66 |

Cc1cc(N(C)O)ncc1Cl

| conformer | shape | ΔE (kcal/mol) |
| --- | --- | --- |
| 1 | C3-C4-N5-C6 149°; C4-N5-O7-H19 -124° | 0.00 |
| 2 | C3-C4-N5-C6 -40°; C4-N5-O7-H19 -15°; hydrogen bond O7-H···N8 1.86 Å | 0.28 |
| 3 | C3-C4-N5-C6 -156°; C4-N5-O7-H19 -67° | 1.64 |

C/C=C/C=N\[C@H]1CO1

| conformer | shape | ΔE (kcal/mol) |
| --- | --- | --- |
| 1 | C2-C3-C4-N5 -178°; C4-N5-C6-C7 -105° | 0.00 |
| 2 | C2-C3-C4-N5 -179°; C4-N5-C6-C7 129° | 1.21 |
| 3 | C2-C3-C4-N5 -37°; C4-N5-C6-C7 129° | 3.73 |
| 4 | C2-C3-C4-N5 36°; C4-N5-C6-C7 -165° | 3.74 |

C/C=C\C=N/[C@H]1CO1

| conformer | shape | ΔE (kcal/mol) |
| --- | --- | --- |
| 1 | C2-C3-C4-N5 -179°; C4-N5-C6-C7 -105° | 0.00 |
| 2 | C2-C3-C4-N5 176°; C4-N5-C6-C7 126° | 0.87 |
| 3 | C2-C3-C4-N5 57°; C4-N5-C6-C7 164° | 2.20 |